Calculated torsional energies (gas phase, the rest relaxed at each angle, atoms numbered as in the SMILES, hydrogens last, machine-learned potential, ±0.004 eV)

CCCBr

| C1-C2-C3-Br4 angle (degrees) | energy (eV) |
| --- | --- |
| 0 | 0.235 |
| 60 | 0.000 |
| 120 | 0.159 |
| 180 | 0.000 |
| 240 | 0.159 |
| 300 | 0.000 |

CC(=O)Nc1ccc[nH]1

| C1-C2-N4-C5 angle (degrees) | energy (eV) |
| --- | --- |
| 0 | 0.169 |
| 60 | 0.353 |
| 120 | 0.349 |
| 180 | 0.000 |
| 240 | 0.349 |
| 300 | 0.353 |

CBOC(F)(F)F

| B2-O3-C4-F5 angle (degrees) | energy (eV) |
| --- | --- |
| 0 | 0.054 |
| 60 | 0.000 |
| 120 | 0.054 |
| 180 | 0.000 |
| 240 | 0.054 |
| 300 | 0.000 |